Relaxed molecules, computed positions (Å). Atoms in the order of the SMILES, hydrogens last

Positions:
N1 -2.247 -2.866 -4.506
C2 -1.700 -2.134 -3.794
C3 -1.019 -1.229 -2.913
C4 0.211 -1.590 -2.362
C5 0.868 -0.711 -1.511
C6 0.309 0.530 -1.211
C7 1.012 1.494 -0.298
O8 0.371 1.571 0.984
C9 0.696 0.598 1.868
N10 1.541 -0.301 1.597
C11 -0.101 0.820 3.125
C12 0.106 -0.129 4.273
O13 0.872 -1.061 4.300
C14 -0.922 0.879 -1.766
C15 -1.591 0.009 -2.612
H16 0.641 -2.552 -2.599
H17 1.807 -0.989 -1.058
H18 0.944 2.505 -0.690
H19 2.055 1.215 -0.165
H20 1.649 -0.915 2.397
H21 0.089 1.832 3.495
H22 -1.165 0.812 2.877
H23 -0.526 0.091 5.150
H24 -1.357 1.843 -1.534
H25 -2.543 0.279 -3.046

Bonds of each atom but hydrogen, with their lengths:
N1: C2 1.158
C2: N1 1.158, C3 1.435
C3: C2 1.435, C4 1.395, C15 1.397
C4: C3 1.395, C5 1.389, H16 1.080
C5: C4 1.389, C6 1.394, H17 1.079
C6: C5 1.394, C7 1.502, C14 1.395
C7: C6 1.502, O8 1.435, H18 1.086, H19 1.088
O8: C7 1.435, C9 1.354
C9: O8 1.354, N10 1.263, C11 1.505
N10: C9 1.263, H20 1.014
C11: C9 1.505, C12 1.504, H21 1.094, H22 1.093
C12: C11 1.504, O13 1.207, H23 1.103
O13: C12 1.207
C14: C6 1.395, C15 1.386, H24 1.083
C15: C3 1.397, C14 1.386, H25 1.081

Double bonds: C9=N10, C12=O13
Triple bond: N1#C2
Aromatic bonds: C3:C4, C3:C15, C4:C5, C5:C6, C6:C14, C14:C15

SMILES: N#Cc1ccc(COC(=N)CC=O)cc1

Positions:
C1 2.619 0.151 -2.292
C2 1.915 -0.286 -1.419
C3 1.030 -0.788 -0.374
C4 0.054 -1.814 -0.970
O5 0.312 -2.918 -1.362
N6 -1.193 -1.218 -0.987
C7 -1.244 0.039 -0.413
O8 -2.213 0.755 -0.391
C9 0.118 0.312 0.201
S10 0.021 0.098 1.998
C11 -1.030 1.491 2.439
H12 3.247 0.527 -3.061
H13 1.616 -1.285 0.400
H14 -2.004 -1.671 -1.377
H15 0.455 1.317 -0.040
H16 -1.156 1.441 3.518
H17 -1.998 1.419 1.951
H18 -0.547 2.430 2.176

Bonds of each atom but hydrogen, with their lengths:
C1: C2 1.204, H12 1.062
C2: C1 1.204, C3 1.459
C3: C2 1.459, C4 1.536, C9 1.540, H13 1.091
C4: C3 1.536, O5 1.200, N6 1.382
O5: C4 1.200
N6: C4 1.382, C7 1.383, H14 1.007
C7: N6 1.383, O8 1.205, C9 1.519
O8: C7 1.205
C9: C3 1.540, C7 1.519, S10 1.812, H15 1.087
S10: C9 1.812, C11 1.800
C11: S10 1.800, H16 1.087, H17 1.086, H18 1.088

Double bonds: C4=O5, C7=O8
Triple bond: C1#C2

SMILES: C#C[C@@H]1C(=O)NC(=O)[C@H]1SC

Positions:
C1 -1.214 -2.529 2.752
C2 -0.963 -1.849 1.621
C3 -0.120 -2.457 0.535
C4 -1.512 -0.500 1.489
C5 -1.435 0.350 0.457
C6 -2.031 1.719 0.436
O7 -0.862 -0.032 -0.745
C8 0.330 0.548 -1.093
C9 0.695 0.454 -2.433
C10 1.908 0.980 -2.849
C11 2.759 1.604 -1.938
C12 2.384 1.687 -0.603
C13 1.173 1.155 -0.169
H14 -0.823 -3.525 2.903
H15 -1.815 -2.101 3.544
H16 0.222 -3.442 0.844
H17 -0.680 -2.551 -0.393
H18 0.751 -1.837 0.321
H19 -2.059 -0.136 2.350
H20 -2.483 1.958 1.395
H21 -2.793 1.779 -0.341
H22 -1.272 2.468 0.208
H23 0.020 -0.030 -3.124
H24 2.191 0.905 -3.889
H25 3.701 2.017 -2.267
H26 3.039 2.161 0.114
H27 0.891 1.200 0.874

Bonds of each atom but hydrogen, with their lengths:
C1: C2 1.343, H14 1.081, H15 1.082
C2: C1 1.343, C3 1.503, C4 1.462
C3: C2 1.503, H16 1.088, H17 1.088, H18 1.090
C4: C2 1.462, C5 1.339, H19 1.083
C5: C4 1.339, C6 1.493, O7 1.385
C6: C5 1.493, H20 1.087, H21 1.090, H22 1.090
O7: C5 1.385, C8 1.371
C8: O7 1.371, C9 1.392, C13 1.390
C9: C8 1.392, C10 1.386, H23 1.080
C10: C9 1.386, C11 1.394, H24 1.080
C11: C10 1.394, C12 1.389, H25 1.080
C12: C11 1.389, C13 1.392, H26 1.081
C13: C8 1.390, C12 1.392, H27 1.081

Double bonds: C1=C2, C4=C5
Aromatic bonds: C8:C9, C8:C13, C9:C10, C10:C11, C11:C12, C12:C13

SMILES: C=C(C)/C=C(/C)Oc1ccccc1

Positions:
N1 -0.288 3.908 2.252
C2 -0.989 2.994 2.347
C3 -1.846 1.809 2.449
C4 -1.271 0.665 1.680
C5 -1.718 -0.096 0.673
C6 -0.463 -0.950 0.613
C7 0.326 -0.926 -0.663
C8 0.580 0.281 -1.320
C9 1.327 0.319 -2.489
C10 1.815 -0.872 -2.999
F11 2.538 -0.843 -4.131
C12 1.584 -2.086 -2.384
C13 0.835 -2.101 -1.211
C14 0.063 -0.041 1.785
H15 -2.839 2.060 2.077
H16 -1.940 1.554 3.506
H17 -2.629 -0.109 0.091
H18 -0.622 -1.981 0.929
H19 0.188 1.204 -0.911
H20 1.531 1.246 -3.003
H21 1.984 -2.991 -2.815
H22 0.648 -3.043 -0.714
H23 0.257 -0.561 2.723
H24 0.929 0.561 1.515

Bonds of each atom but hydrogen, with their lengths:
N1: C2 1.156
C2: N1 1.156, C3 1.466
C3: C2 1.466, C4 1.494, H15 1.090, H16 1.091
C4: C3 1.494, C5 1.339, C14 1.513
C5: C4 1.339, C6 1.519, H17 1.081
C6: C5 1.519, C7 1.500, C14 1.574, H18 1.090
C7: C6 1.500, C8 1.398, C13 1.393
C8: C7 1.398, C9 1.388, H19 1.083
C9: C8 1.388, C10 1.384, H20 1.079
C10: C9 1.384, F11 1.344, C12 1.380
F11: C10 1.344
C12: C10 1.380, C13 1.392, H21 1.079
C13: C7 1.393, C12 1.392, H22 1.081
C14: C4 1.513, C6 1.574, H23 1.090, H24 1.089

Double bond: C4=C5
Triple bond: N1#C2
Aromatic bonds: C7:C8, C7:C13, C8:C9, C9:C10, C10:C12, C12:C13

SMILES: N#CCC1=C[C@@H](c2ccc(F)cc2)C1

Positions:
C1 2.274 1.544 -0.131
S2 1.924 1.423 1.633
C3 1.947 -0.341 1.881
C4 2.934 -1.203 1.069
O5 4.122 -1.224 0.901
N6 1.912 -1.980 0.591
C7 0.834 -1.298 1.305
C8 -0.255 -0.707 0.462
C9 -0.287 -0.850 -0.921
C10 -1.316 -0.282 -1.667
C11 -2.330 0.448 -1.053
C12 -3.415 1.099 -1.864
C13 -2.296 0.581 0.336
C14 -1.276 0.011 1.084
H15 1.467 1.123 -0.725
H16 2.358 2.606 -0.344
H17 3.218 1.056 -0.361
H18 2.093 -0.495 2.950
H19 1.945 -2.883 0.147
H20 0.398 -1.910 2.099
H21 0.501 -1.398 -1.420
H22 -1.325 -0.406 -2.742
H23 -3.129 2.113 -2.145
H24 -3.606 0.544 -2.780
H25 -4.344 1.161 -1.300
H26 -3.078 1.138 0.836
H27 -1.267 0.130 2.159

Bonds of each atom but hydrogen, with their lengths:
C1: S2 1.802, H15 1.087, H16 1.086, H17 1.087
S2: C1 1.802, C3 1.781
C3: S2 1.781, C4 1.542, C7 1.577, H18 1.090
C4: C3 1.542, O5 1.200, N6 1.370
O5: C4 1.200
N6: C4 1.370, C7 1.462, H19 1.007
C7: C3 1.577, N6 1.462, C8 1.499, H20 1.093
C8: C7 1.499, C9 1.391, C14 1.395
C9: C8 1.391, C10 1.392, H21 1.082
C10: C9 1.392, C11 1.392, H22 1.082
C11: C10 1.392, C12 1.503, C13 1.396
C12: C11 1.503, H23 1.090, H24 1.088, H25 1.089
C13: C11 1.396, C14 1.387, H26 1.082
C14: C8 1.395, C13 1.387, H27 1.082

Double bond: C4=O5
Aromatic bonds: C8:C9, C8:C14, C9:C10, C10:C11, C11:C13, C13:C14

SMILES: CS[C@@H]1C(=O)N[C@@H]1c1ccc(C)cc1

Positions:
F1 1.819 0.721 3.189
C2 2.398 0.657 1.981
F3 2.961 1.850 1.759
F4 3.382 -0.241 2.069
C5 1.405 0.303 0.913
C6 0.639 1.308 0.333
C7 -0.307 0.982 -0.627
C8 -0.494 -0.347 -1.010
C9 -1.555 -0.692 -2.019
N10 -2.879 -0.631 -1.444
C11 -3.458 -0.169 -0.508
S12 -4.319 0.393 0.686
C13 0.276 -1.343 -0.420
C14 1.227 -1.023 0.542
H15 0.787 2.338 0.624
H16 -0.906 1.762 -1.080
H17 -1.529 -0.001 -2.862
H18 -1.405 -1.696 -2.409
H19 0.132 -2.375 -0.712
H20 1.827 -1.798 0.995

Bonds of each atom but hydrogen, with their lengths:
F1: C2 1.341
C2: F1 1.341, F3 1.338, F4 1.335, C5 1.501
F3: C2 1.338
F4: C2 1.335
C5: C2 1.501, C6 1.390, C14 1.388
C6: C5 1.390, C7 1.387, H15 1.081
C7: C6 1.387, C8 1.396, H16 1.083
C8: C7 1.396, C9 1.504, C13 1.390
C9: C8 1.504, N10 1.445, H17 1.090, H18 1.087
N10: C9 1.445, C11 1.194
C11: N10 1.194, S12 1.576
S12: C11 1.576
C13: C8 1.390, C14 1.390, H19 1.082
C14: C5 1.388, C13 1.390, H20 1.080

Double bonds: N10=C11, C11=S12
Aromatic bonds: C5:C6, C5:C14, C6:C7, C7:C8, C8:C13, C13:C14

SMILES: FC(F)(F)c1ccc(CN=C=S)cc1

Positions:
C1 0.550 -1.533 -2.564
C2 1.030 -0.350 -1.733
C3 0.067 0.069 -0.627
C4 -0.132 -1.023 0.422
C5 -1.081 -0.581 1.536
C6 -0.572 0.694 2.176
Br7 -1.808 1.268 3.584
C8 -0.397 1.806 1.161
C9 0.549 1.349 0.052
H10 -0.433 -1.332 -2.990
H11 1.235 -1.733 -3.387
H12 0.477 -2.442 -1.969
H13 2.001 -0.584 -1.283
H14 1.194 0.506 -2.391
H15 -0.909 0.277 -1.085
H16 -0.523 -1.932 -0.038
H17 0.843 -1.279 0.850
H18 -2.075 -0.392 1.122
H19 -1.186 -1.363 2.287
H20 0.361 0.511 2.706
H21 -1.375 2.049 0.737
H22 -0.021 2.704 1.649
H23 1.545 1.168 0.473
H24 0.660 2.144 -0.686

Bonds of each atom but hydrogen, with their lengths:
C1: C2 1.523, H10 1.090, H11 1.089, H12 1.089
C2: C1 1.523, C3 1.525, H13 1.095, H14 1.092
C3: C2 1.525, C4 1.527, C9 1.527, H15 1.098
C4: C3 1.527, C5 1.529, H16 1.091, H17 1.095
C5: C4 1.529, C6 1.515, H18 1.093, H19 1.089
C6: C5 1.515, Br7 1.959, C8 1.516, H20 1.089
Br7: C6 1.959
C8: C6 1.516, C9 1.528, H21 1.093, H22 1.089
C9: C3 1.527, C8 1.528, H23 1.096, H24 1.090

SMILES: CC[C@H]1CC[C@H](Br)CC1

Positions:
C1 0.728 0.855 -2.332
C2 0.335 -0.306 -1.817
C3 -0.041 -0.527 -0.391
O4 0.081 0.683 0.331
C5 -0.224 0.623 1.644
C6 -0.626 -0.454 2.322
Cl7 -0.972 -0.327 4.010
H8 0.799 1.742 -1.720
H9 0.987 0.935 -3.377
H10 0.269 -1.188 -2.443
H11 0.608 -1.288 0.057
H12 -1.072 -0.891 -0.323
H13 -0.109 1.581 2.128
H14 -0.765 -1.438 1.911

Bonds of each atom but hydrogen, with their lengths:
C1: C2 1.330, H8 1.080, H9 1.080
C2: C1 1.330, C3 1.491, H10 1.084
C3: C2 1.491, O4 1.414, H11 1.096, H12 1.095
O4: C3 1.414, C5 1.349
C5: O4 1.349, C6 1.335, H13 1.079
C6: C5 1.335, Cl7 1.728, H14 1.075
Cl7: C6 1.728

Double bonds: C1=C2, C5=C6

SMILES: C=CCO/C=C/Cl